## Enthalpies of homolysis of CC(=O)Oc1cccc(S(=O)(=O)NCN(C)C)c1, computed (isolated molecules, 298.15 K, machine-learned potential, ±3 kJ/mol)

bond  radicals formed                              enthalpy of homolysis (kJ/mol)
C-H   CC(=O)Oc1[c]ccc(S(=O)(=O)NCN(C)C)c1 + [H]    482
C-H   CC(=O)Oc1cc[c]c(S(=O)(=O)NCN(C)C)c1 + [H]    481
C-H   CC(=O)Oc1[c]c(S(=O)(=O)NCN(C)C)ccc1 + [H]    478
C-H   CC(=O)Oc1c[c]cc(S(=O)(=O)NCN(C)C)c1 + [H]    473
N-H   CC(=O)Oc1cccc(S(=O)(=O)[N]CN(C)C)c1 + [H]    426
C-O   CC([O])=O + CN(C)CNS(=O)(=O)c1c[c]ccc1       421
C-H   [CH2]C(=O)Oc1cccc(S(=O)(=O)NCN(C)C)c1 + [H]  412
C-C   [CH3] + CN(C)CNS(=O)(=O)c1cccc(O[C]=O)c1     402
C-H   [CH2]N(C)CNS(=O)(=O)c1cccc(OC(C)=O)c1 + [H]  391
C-H   CC(=O)Oc1cccc(S(=O)(=O)N[CH]N(C)C)c1 + [H]   381
C-S   CC(=O)Oc1c[c]ccc1 + CN(C)CN[S](=O)=O         357
C-N   CC(=O)Oc1cccc(S([NH])(=O)=O)c1 + [CH2]N(C)C  356
C-N   C[N]CNS(=O)(=O)c1cccc(OC(C)=O)c1 + [CH3]     333
C-O   C[C]=O + CN(C)CNS(=O)(=O)c1cccc([O])c1       328
C-N   [CH2]NS(=O)(=O)c1cccc(OC(C)=O)c1 + C[N]C     326
N-S   CC(=O)Oc1cccc([S](=O)=O)c1 + CN(C)C[NH]      316